**Deprotonation enthalpies (calculated, isolated molecules, 298.15 K, ±0.5 kcal/mol)**

**CCC(=O)c1cccc(C(C)C)c1**

ion formed	atom	deprotonation enthalpy (kcal/mol)
C[CH-]C(=O)c1cccc(C(C)C)c1	C	361.9

**CN(C)c1cccc(NCC(=O)O)c1**

ion formed	atom	deprotonation enthalpy (kcal/mol)
CN(C)c1cccc(NCC(=O)[O-])c1	O	333.7
CN(C)c1cccc([N-]CC(=O)O)c1	N	344.3
CN(C)c1cccc(N[CH-]C(=O)O)c1	C	359.2

**CS(=O)(=O)CC(O)CCl**

ion formed	atom	deprotonation enthalpy (kcal/mol)
CS(=O)(=O)CC([O-])CCl	O	350.8
[CH2-]S(=O)(=O)CC(O)CCl	C	356.0
CS(=O)(=O)[CH-]C(O)CCl	C	356.5

**NC(=O)C1COC(C(F)(F)F)C1**

ion formed	atom	deprotonation enthalpy (kcal/mol)
[NH-]C(=O)C1COC(C(F)(F)F)C1	N	349.8
NC(=O)[C-]1COC(C(F)(F)F)C1	C	362.8

**CC(=O)Oc1ccc(C(F)(F)F)o1**

ion formed	atom	deprotonation enthalpy (kcal/mol)
[CH2-]C(=O)Oc1ccc(C(F)(F)F)o1	C	351.2

**CC#CC1C(=O)NC(=O)C1CC**

ion formed	atom	deprotonation enthalpy (kcal/mol)
CC#CC1C(=O)[N-]C(=O)C1CC	N	339.6
CC#C[C-]1C(=O)NC(=O)C1CC	C	344.1
CC#CC1C(=O)NC(=O)[C-]1CC	C	356.7

**CSCSCC=O**

ion formed	atom	deprotonation enthalpy (kcal/mol)
CSCS[CH-]C=O	C	348.8

**C#CCCN**

ion formed	atom	deprotonation enthalpy (kcal/mol)
[C-]#CCCN	C	377.0
C#CCC[NH-]	N	391.7

**CC(C)(C)C1CCCC1C#N**

ion formed	atom	deprotonation enthalpy (kcal/mol)
CC(C)(C)C1CCC[C-]1C#N	C	371.7